Reaction thermochemistry (computed, gas phase, 298.15 K, from a machine-learned potential, ±0.019 eV):

reaction,type,ΔH (eV),ΔG (eV),log10 K
OCC=CBr + hydrogen bromide (Br) → OCCC(Br)Br,addition of hydrogen bromide to the C=C bond,-0.712,-0.242,4.1
OCC=CBr + chlorine (ClCl) → OC(Cl)C=CBr + hydrogen chloride (Cl),chlorination of a saturated carbon,-1.412,-1.377,23.3
OCC=CBr + methane (C) → C=CBr + ethanol (CCO),exchange of groups with methane,0.170,0.094,-1.6
OCC=CBr + methane (C) → CC=CBr + methanol (CO),exchange of groups with methane,0.163,0.072,-1.2